## Calculated proton affinities (gas phase, 298.15 K, from a machine-learned potential, ±3 kJ/mol)

### CSCNC(=O)c1cccc(C(C)C)c1

ion formed	atom	proton affinity (kJ/mol)
CSCNC(=[OH+])c1cccc(C(C)C)c1	O	913

### CSCNC(=O)c1cccc(C(N)=O)c1

ion formed	atom	proton affinity (kJ/mol)
CSCNC(=[OH+])c1cccc(C(N)=O)c1	O	906
CSCNC(=O)c1cccc(C(N)=[OH+])c1	O	886
C[SH+]CNC(=O)c1cccc(C(N)=O)c1	S	869

### CSCNC(=O)c1cccc(C2CC2)c1

ion formed	atom	proton affinity (kJ/mol)
CSCNC(=[OH+])c1cccc(C2CC2)c1	O	916
C[SH+]CNC(=O)c1cccc(C2CC2)c1	S	865